## Calculated isomers (isolated molecules, 298.15 K)

### C10H6ClNO (±2 kJ/mol)

isomer: ΔH relative to the lowest isomer listed (kJ/mol)
O=Cc1ccc2ccc(Cl)nc2c1: 0.0
O=Cc1ccc2ccc(Cl)cc2n1: 7.2
N#CCC(=C=O)c1ccc(Cl)cc1: 120.2

### C9H8ClFN2O4S2 (±1.2 kJ/mol)

N#COc1occ(S(=O)(=O)N[C@@H]2CC[C@@H](Cl)S2)c1F: 6.0
N#COc1occ(S(=O)(=O)N[C@@H]2CC[C@H](Cl)S2)c1F: 0.0

### C10H19N2OP (±3 kJ/mol)

CC(C)c1ccnn1[P@@](C)CCCO: 0.2
CP(C)[C@@H]1C[C@@H]2NCC[C@@H]2[C@H]1/C=N\O: 138.0
CP(C)N1CCC[C@@H](C[C@@H](O)C#N)C1: 0.0
COCC(C)(C)n1cncc1P(C)C: 33.0

### C8H9F3O2 (±1 kJ/mol)

C=C/C=C/O[C@@H](C=C)OC(F)(F)F: 0.0
C=C/C=C\O[C@@H](C=C)OC(F)(F)F: 0.7

### C10H18OS (±2 kJ/mol)

CSCO[C@@H]1C[C@H]2CCC[C@H]2C1: 0.0
CC[C@@]12CCCCC[C@@H]1COS2: 32.4
C1CC[C@@H]2CCSCO[C@H]2CC1: 10.8

### C14H18O2 (±1.1 kJ/mol)

O=C(O)C[C@@H]1CC[C@@H](Cc2ccccc2)C1: 0.7
O=C(O)C[C@@H]1CC[C@H](Cc2ccccc2)C1: 0.0